Computed vibrations (gas phase, harmonic)

**C[C@@H](OC1CCC1)[C@@](O)(C(=O)O)c1cscn1, C11H15NO4S**

Vibrational wavenumbers, cm⁻¹: 26, 38, 53, 59, 91, 101, 140, 150, 175, 205, 228, 239, 294, 311, 320, 372, 392, 411, 431, 492, 504, 516, 550, 609, 642, 655, 698, 721, 754, 764, 779, 786, 798, 834, 838, 895, 905, 913, 920, 930, 956, 988, 989, 1018, 1076, 1111, 1118, 1157, 1158, 1162, 1176, 1189, 1199, 1251, 1255, 1260, 1264, 1278, 1300, 1311, 1340, 1367, 1370, 1405, 1413, 1418, 1462, 1479, 1487, 1492, 1497, 1502, 1518, 1568, 1810, 3008, 3015, 3049, 3069, 3073, 3078, 3126, 3129, 3134, 3144, 3146, 3240, 3276, 3425, 3683
Zero-point energy: 6.973 eV
Entropy at 298.15 K (vibrations below 60 cm^-1 counted as 60): 543.1 J/(mol K)
Rotational constants (GHz): 0.693, 0.292, 0.266

**C[C@@H](O[C@@H]1CC[C@H]1SCc1ccncc1)N(C)C, C14H22N2OS**

Vibrational wavenumbers, cm⁻¹: 3, 27, 31, 46, 62, 77, 88, 107, 137, 171, 197, 212, 226, 243, 254, 288, 309, 329, 338, 370, 386, 397, 455, 478, 491, 518, 546, 578, 644, 678, 712, 760, 769, 805, 814, 833, 846, 885, 888, 895, 920, 941, 982, 991, 996, 1004, 1008, 1031, 1072, 1077, 1093, 1098, 1103, 1106, 1116, 1128, 1143, 1164, 1168, 1193, 1212, 1237, 1244, 1244, 1251, 1259, 1266, 1267, 1272, 1282, 1317, 1334, 1371, 1372, 1401, 1412, 1432, 1441, 1447, 1470, 1471, 1484, 1488, 1498, 1502, 1506, 1511, 1515, 1526, 1531, 1610, 1647, 2983, 2988, 3010, 3022, 3053, 3061, 3068, 3072, 3077, 3078, 3091, 3120, 3120, 3130, 3132, 3137, 3147, 3147, 3166, 3170, 3191, 3196
Zero-point energy: 9.373 eV
Entropy at 298.15 K (vibrations below 60 cm^-1 counted as 60): 592.3 J/(mol K)
Rotational constants (GHz): 0.482, 0.268, 0.209

**C[C@@H](O[C@H]1CC[C@@H]1SCc1ccncc1)N(C)C, C14H22N2OS**

Vibrational wavenumbers, cm⁻¹: 14, 27, 34, 46, 59, 78, 95, 109, 147, 170, 207, 224, 241, 251, 264, 281, 300, 322, 337, 360, 383, 386, 422, 489, 492, 541, 565, 579, 631, 677, 713, 761, 772, 794, 808, 833, 845, 887, 895, 913, 925, 945, 977, 981, 1000, 1003, 1008, 1034, 1074, 1085, 1092, 1097, 1106, 1107, 1121, 1125, 1156, 1165, 1171, 1194, 1210, 1236, 1243, 1244, 1254, 1258, 1259, 1266, 1275, 1282, 1325, 1326, 1365, 1371, 1395, 1414, 1425, 1440, 1446, 1468, 1471, 1484, 1491, 1491, 1498, 1505, 1507, 1518, 1527, 1531, 1610, 1647, 2952, 2967, 3001, 3049, 3061, 3063, 3066, 3071, 3073, 3078, 3080, 3118, 3119, 3128, 3130, 3130, 3137, 3146, 3168, 3171, 3190, 3194
Zero-point energy: 9.373 eV
Entropy at 298.15 K (vibrations below 60 cm^-1 counted as 60): 590.2 J/(mol K)
Rotational constants (GHz): 0.561, 0.232, 0.200

**C[C@@H](O[C@@H]1CCC[C@@H](N(C)C(=O)c2cccnc2)C1)S(C)(=O)=O, C16H24N2O4S**

Vibrational wavenumbers, cm⁻¹: 18, 23, 39, 48, 55, 67, 80, 96, 107, 146, 160, 173, 198, 201, 213, 219, 237, 251, 264, 279, 303, 308, 342, 351, 365, 377, 394, 408, 413, 449, 459, 471, 506, 534, 559, 578, 590, 629, 689, 704, 725, 747, 762, 802, 821, 833, 841, 880, 906, 931, 943, 952, 959, 967, 978, 982, 1000, 1008, 1027, 1045, 1055, 1058, 1076, 1103, 1105, 1128, 1132, 1136, 1144, 1149, 1153, 1174, 1190, 1206, 1221, 1232, 1256, 1269, 1299, 1305, 1308, 1322, 1338, 1350, 1358, 1363, 1364, 1373, 1380, 1387, 1389, 1405, 1410, 1412, 1448, 1452, 1459, 1469, 1469, 1486, 1489, 1497, 1498, 1505, 1509, 1516, 1517, 1528, 1619, 1640, 1698, 3000, 3033, 3044, 3045, 3047, 3051, 3051, 3052, 3053, 3088, 3099, 3102, 3103, 3121, 3123, 3130, 3149, 3155, 3157, 3169, 3175, 3175, 3199, 3214
Zero-point energy: 10.743 eV
Entropy at 298.15 K (vibrations below 60 cm^-1 counted as 60): 664.2 J/(mol K)
Rotational constants (GHz): 0.332, 0.190, 0.141

**C[C@@H](O[C@@H]1CCC[C@H](N(C)C(=O)c2cccnc2)C1)S(C)(=O)=O, C16H24N2O4S**

Vibrational wavenumbers, cm⁻¹: 5, 16, 28, 33, 46, 52, 63, 99, 104, 120, 135, 170, 178, 200, 208, 224, 235, 246, 269, 289, 294, 322, 338, 342, 367, 370, 404, 406, 423, 448, 452, 482, 490, 521, 530, 576, 590, 626, 668, 696, 727, 755, 774, 800, 820, 831, 867, 890, 916, 922, 947, 953, 960, 967, 972, 979, 994, 1008, 1042, 1048, 1054, 1056, 1076, 1087, 1097, 1120, 1133, 1140, 1149, 1156, 1168, 1174, 1188, 1214, 1226, 1244, 1262, 1280, 1286, 1292, 1302, 1312, 1340, 1345, 1349, 1362, 1362, 1364, 1380, 1386, 1391, 1405, 1412, 1434, 1443, 1445, 1457, 1458, 1468, 1486, 1493, 1496, 1499, 1506, 1509, 1510, 1517, 1525, 1614, 1638, 1707, 3022, 3025, 3028, 3032, 3034, 3038, 3049, 3056, 3065, 3075, 3082, 3091, 3096, 3102, 3111, 3137, 3154, 3171, 3174, 3175, 3177, 3182, 3182, 3209
Zero-point energy: 10.726 eV
Entropy at 298.15 K (vibrations below 60 cm^-1 counted as 60): 672.5 J/(mol K)
Rotational constants (GHz): 0.330, 0.153, 0.128